Computed positions (Å), relaxed molecules. Atoms in the order of the SMILES, hydrogens last

C#C[SiH2]OCCC#N

C1: at (-0.174, 1.667, 3.035)
C2: at (0.456, 1.590, 2.002)
Si3: at (1.404, 1.447, 0.451)
O4: at (0.516, 0.660, -0.676)
C5: at (-0.011, -0.633, -0.460)
C6: at (-0.837, -0.995, -1.687)
C7: at (-1.412, -2.332, -1.555)
N8: at (-1.851, -3.391, -1.417)
H9: at (-0.726, 1.741, 3.942)
H10: at (1.688, 2.773, -0.104)
H11: at (2.641, 0.705, 0.749)
H12: at (-0.642, -0.648, 0.433)
H13: at (0.793, -1.359, -0.324)
H14: at (-1.638, -0.269, -1.813)
H15: at (-0.207, -0.958, -2.574)

F[C@@H]1C[C@H]1c1ccc(C(F)(F)F)cc1

F1: at (-2.868, -2.969, -1.214)
C2: at (-2.216, -1.772, -1.283)
C3: at (-1.273, -1.576, -2.406)
C4: at (-0.750, -1.778, -0.988)
C5: at (-0.122, -0.668, -0.236)
C6: at (-0.542, 0.655, -0.388)
C7: at (0.054, 1.678, 0.335)
C8: at (1.086, 1.390, 1.221)
C9: at (1.765, 2.502, 1.961)
F10: at (2.271, 2.091, 3.128)
F11: at (2.786, 3.015, 1.256)
F12: at (0.930, 3.514, 2.219)
C13: at (1.520, 0.080, 1.382)
C14: at (0.916, -0.939, 0.657)
H15: at (-2.825, -0.957, -0.921)
H16: at (-1.149, -2.406, -3.083)
H17: at (-1.186, -0.592, -2.841)
H18: at (-0.345, -2.761, -0.793)
H19: at (-1.341, 0.899, -1.075)
H20: at (-0.286, 2.697, 0.213)
H21: at (2.321, -0.143, 2.070)
H22: at (1.254, -1.958, 0.787)